# Bond lengths and angles, calculated (gas phase, atoms numbered as in the SMILES, hydrogens last)

## N[C@H]1CSC[C@H]2CC[C@@H](Oc3cnnc4ccccc34)[C@@H]21

{"bond": "N1-C2", "length_angstrom": 1.457}
{"bond": "C2-C3", "length_angstrom": 1.532}
{"bond": "C3-S4", "length_angstrom": 1.810}
{"bond": "S4-C5", "length_angstrom": 1.811}
{"bond": "C5-C6", "length_angstrom": 1.514}
{"bond": "C6-C7", "length_angstrom": 1.526}
{"bond": "C7-C8", "length_angstrom": 1.534}
{"bond": "C8-C9", "length_angstrom": 1.544}
{"bond": "C9-O10", "length_angstrom": 1.435}
{"bond": "O10-C11", "length_angstrom": 1.343}
{"bond": "C11:C12", "length_angstrom": 1.378}
{"bond": "C12:N13", "length_angstrom": 1.358}
{"bond": "N13:N14", "length_angstrom": 1.297}
{"bond": "N14:C15", "length_angstrom": 1.367}
{"bond": "C15:C16", "length_angstrom": 1.416}
{"bond": "C16:C17", "length_angstrom": 1.369}
{"bond": "C17:C18", "length_angstrom": 1.415}
{"bond": "C18:C19", "length_angstrom": 1.371}
{"bond": "C19:C20", "length_angstrom": 1.415}
{"bond": "C9-C21", "length_angstrom": 1.526}
{"bond": "C21-C2", "length_angstrom": 1.517}
{"bond": "C21-C6", "length_angstrom": 1.528}
{"bond": "C20:C11", "length_angstrom": 1.413}
{"bond": "C20:C15", "length_angstrom": 1.409}

{"angle": "N1-C2-C3", "value_degrees": 113.6}
{"angle": "N1-C2-C21", "value_degrees": 109.8}
{"angle": "C3-C2-C21", "value_degrees": 108.9}
{"angle": "C2-C3-S4", "value_degrees": 114.0}
{"angle": "C3-S4-C5", "value_degrees": 98.9}
{"angle": "S4-C5-C6", "value_degrees": 110.9}
{"angle": "C5-C6-C7", "value_degrees": 117.4}
{"angle": "C5-C6-C21", "value_degrees": 111.8}
{"angle": "C7-C6-C21", "value_degrees": 101.9}
{"angle": "C6-C7-C8", "value_degrees": 102.3}
{"angle": "C7-C8-C9", "value_degrees": 105.3}
{"angle": "C8-C9-O10", "value_degrees": 112.3}
{"angle": "C8-C9-C21", "value_degrees": 105.7}
{"angle": "O10-C9-C21", "value_degrees": 107.1}

## N[C@H]1CSc2c[nH]cc21

{"bond": "N1-C2", "length_angstrom": 1.467}
{"bond": "C2-C3", "length_angstrom": 1.536}
{"bond": "C3-S4", "length_angstrom": 1.834}
{"bond": "S4-C5", "length_angstrom": 1.751}
{"bond": "C5:C6", "length_angstrom": 1.370}
{"bond": "C6:N7", "length_angstrom": 1.378}
{"bond": "N7:C8", "length_angstrom": 1.372}
{"bond": "C8:C9", "length_angstrom": 1.372}
{"bond": "C9-C2", "length_angstrom": 1.502}
{"bond": "C9:C5", "length_angstrom": 1.419}

{"angle": "N1-C2-C3", "value_degrees": 109.2}
{"angle": "N1-C2-C9", "value_degrees": 114.5}
{"angle": "C3-C2-C9", "value_degrees": 103.4}
{"angle": "C2-C3-S4", "value_degrees": 107.6}
{"angle": "C3-S4-C5", "value_degrees": 89.2}
{"angle": "S4-C5-C6", "value_degrees": 138.4}
{"angle": "S4-C5-C9", "value_degrees": 113.1}
{"angle": "C6-C5-C9", "value_degrees": 108.5}
{"angle": "C5-C6-N7", "value_degrees": 106.3}
{"angle": "C6-N7-C8", "value_degrees": 110.7}
{"angle": "N7-C8-C9", "value_degrees": 107.2}
{"angle": "C8-C9-C2", "value_degrees": 138.7}
{"angle": "C8-C9-C5", "value_degrees": 107.3}
{"angle": "C2-C9-C5", "value_degrees": 113.8}